Reaction enthalpies from bond strengths, computed (gas phase, 298.15 K, bond dissociation enthalpies in kJ/mol, ±1.8 kJ/mol)

O=C(S)C1CO1 + Cl → O=C(Cl)C1CO1 + S
Broken: C-S in O=C(S)C1CO1 320, Cl-H in Cl 431
Formed: C-Cl in O=C(Cl)C1CO1 349, S-H in S 380
ΔH = 751 - 729 = 22 kJ/mol